Relaxed molecules: calculated positions (Å); atoms in the order of the SMILES, hydrogens last

Positions:
Cl1 -3.527 -4.529 1.352
C2 -2.302 -3.520 0.657
C3 -2.390 -2.143 0.797
C4 -1.406 -1.338 0.236
C5 -0.327 -1.892 -0.461
C6 0.722 -1.071 -1.083
C7 1.237 0.078 -0.622
C8 0.914 0.727 0.664
C9 1.807 1.832 1.174
C10 0.433 2.167 0.692
C11 0.246 2.916 -0.582
C12 0.906 4.202 -0.813
O13 1.379 3.010 -1.448
C14 -0.283 -3.283 -0.604
C15 -1.255 -4.101 -0.045
H16 -3.224 -1.710 1.329
H17 -1.493 -0.264 0.322
H18 1.126 -1.462 -2.009
H19 1.983 0.576 -1.230
H20 0.477 0.085 1.415
H21 2.626 2.119 0.529
H22 2.002 1.875 2.234
H23 -0.314 2.394 1.443
H24 -0.681 2.722 -1.110
H25 1.559 4.594 -0.044
H26 0.458 4.925 -1.482
H27 0.533 -3.731 -1.156
H28 -1.207 -5.175 -0.151

Bonds of each atom but hydrogen, with their lengths:
Cl1: C2 1.733
C2: Cl1 1.733, C3 1.387, C15 1.388
C3: C2 1.387, C4 1.390, H16 1.080
C4: C3 1.390, C5 1.399, H17 1.081
C5: C4 1.399, C6 1.470, C14 1.399
C6: C5 1.470, C7 1.341, H18 1.083
C7: C6 1.341, C8 1.476, H19 1.084
C8: C7 1.476, C9 1.509, C10 1.518, H20 1.080
C9: C8 1.509, C10 1.494, H21 1.081, H22 1.079
C10: C8 1.518, C9 1.494, C11 1.490, H23 1.083
C11: C10 1.490, C12 1.464, O13 1.429, H24 1.084
C12: C11 1.464, O13 1.431, H25 1.082, H26 1.082
O13: C11 1.429, C12 1.431
C14: C5 1.399, C15 1.388, H27 1.082
C15: C2 1.388, C14 1.388, H28 1.080

Double bond: C6=C7
Aromatic bonds: C2:C3, C2:C15, C3:C4, C4:C5, C5:C14, C14:C15

C6=C7 Z: C5 and C8 on the same side

SMILES: Clc1ccc(/C=C\[C@H]2C[C@H]2[C@H]2CO2)cc1

---

Positions:
C1 -2.215 2.430 -2.068
C2 -1.031 1.610 -1.834
C3 -0.050 0.928 -1.642
C4 1.109 0.127 -1.419
C5 1.267 -0.666 -0.348
C6 0.262 -0.788 0.760
C7 0.548 0.303 1.770
O8 0.830 0.096 2.929
C9 0.270 -2.163 1.416
O10 1.536 -2.494 1.949
H11 -2.014 3.187 -2.824
H12 -2.522 2.933 -1.153
H13 -3.045 1.817 -2.413
H14 1.889 0.172 -2.167
H15 2.180 -1.235 -0.233
H16 -0.732 -0.572 0.352
H17 0.505 1.331 1.374
H18 -0.499 -2.197 2.191
H19 0.037 -2.923 0.672
H20 1.677 -1.898 2.689

Bonds of each atom but hydrogen, with their lengths:
C1: C2 1.459, H11 1.089, H12 1.088, H13 1.088
C2: C1 1.459, C3 1.210
C3: C2 1.210, C4 1.426
C4: C3 1.426, C5 1.342, H14 1.082
C5: C4 1.342, C6 1.501, H15 1.082
C6: C5 1.501, C7 1.514, C9 1.523, H16 1.096
C7: C6 1.514, O8 1.211, H17 1.102
O8: C7 1.211
C9: C6 1.523, O10 1.413, H18 1.092, H19 1.089
O10: C9 1.413, H20 0.961

Double bonds: C4=C5, C7=O8
Triple bond: C2#C3

C6 [C@H]: H16, C7, C9 anticlockwise seen from C5
C4=C5 Z: C3 and C6 on the same side

SMILES: CC#C/C=C\[C@H](C=O)CO

---

Positions:
C1 -1.669 1.875 -0.731
S2 -1.991 0.111 -0.561
C3 -0.632 -0.551 -1.531
C4 0.737 -0.345 -0.886
C5 1.784 -0.957 -1.716
N6 2.574 -1.435 -2.410
O7 0.772 -0.975 0.390
C8 0.730 -0.140 1.464
C9 0.600 -0.932 2.725
O10 0.790 1.057 1.378
H11 -2.519 2.386 -0.288
H12 -0.767 2.162 -0.195
H13 -1.600 2.151 -1.781
H14 -0.819 -1.619 -1.632
H15 -0.627 -0.108 -2.527
H16 0.959 0.715 -0.767
H17 -0.380 -1.405 2.737
H18 1.351 -1.717 2.751
H19 0.704 -0.272 3.578

Bonds of each atom but hydrogen, with their lengths:
C1: S2 1.801, H11 1.086, H12 1.088, H13 1.088
S2: C1 1.801, C3 1.796
C3: S2 1.796, C4 1.527, H14 1.089, H15 1.090
C4: C3 1.527, C5 1.470, O7 1.423, H16 1.090
C5: C4 1.470, N6 1.155
N6: C5 1.155
O7: C4 1.423, C8 1.361
C8: O7 1.361, C9 1.495, O10 1.202
C9: C8 1.495, H17 1.088, H18 1.087, H19 1.084
O10: C8 1.202

Double bond: C8=O10
Triple bond: C5#N6

C4 [C@H]: H16, C5, O7 anticlockwise seen from C3

SMILES: CSC[C@H](C#N)OC(C)=O